## Proton affinities of COC1(C(=O)Nc2nnc(NN)[nH]2)Cc2nsnc2CO1, calculated (isolated molecules, 298.15 K, from a machine-learned potential, ±0.7 kcal/mol)

ion formed	atom	proton affinity (kcal/mol)
COC1(C(=O)Nc2n[nH+]c(NN)[nH]2)Cc2nsnc2CO1	N	233.0
COC1(C(=O)Nc2[nH]c(NN)n[nH+]2)Cc2nsnc2CO1	N	230.8
COC1(C(=[OH+])Nc2nnc(NN)[nH]2)Cc2nsnc2CO1	O	216.6
COC1(C(=O)Nc2nnc(N[NH3+])[nH]2)Cc2nsnc2CO1	N	209.9
COC1(C(=O)Nc2nnc(NN)[nH]2)Cc2[nH+]snc2CO1	N	207.7
COC1(C(=O)Nc2nnc(NN)[nH]2)Cc2ns[nH+]c2CO1	N	204.4
COC1(C(=O)Nc2nnc([NH2+]N)[nH]2)Cc2nsnc2CO1	N	200.4